Reaction energies, computed (isolated molecules, 298.15 K, from a machine-learned potential, ±3 kJ/mol)

reaction	ΔH (kJ/mol)	Gibbs energy of reaction (kJ/mol)
CC(=O)NCNC(=O)C(N)O + chlorine, ClCl -> CC(=O)NC(Cl)NC(=O)C(N)O + hydrogen chloride, Cl	-109.2	-106.7
CC(=O)NCNC(=O)C(N)O + water, O -> acetic acid, CC(=O)O + NCNC(=O)C(N)O	24.0	17.8